## Isomers, computed (gas phase, 298.15 K)

### C9H9NO4 (±0.03 eV)

isomer	ΔH relative to the lowest isomer listed (eV)
COC(=O)c1cncc(OC(C)=O)c1	0.000
CC(=O)ON(C(=O)O)c1ccccc1	0.824
CC(=O)N(Oc1ccccc1)C(=O)O	0.911
Cc1cc(O)cc(C(=O)O)c1/C=N/O	1.163
COC(=O)[C@](O)(C#N)Cc1ccco1	1.203
CC(=O)O[C@H](c1ccccc1)[N+](=O)[O-]	2.512
COCC(=O)c1cccc([N+](=O)[O-])c1	3.595
C=C[C@H](O/C=C/c1ccco1)[N+](=O)[O-]	5.050

### C7H9ClO2 (±0.009 eV)

isomer	ΔH relative to the lowest isomer listed (eV)
C=C(C)COC(=O)/C=C/Cl	0.000
C=C(C)COC(=O)/C=C\Cl	0.134

### C12H19N9O2S (±0.015 eV)

isomer	ΔH relative to the lowest isomer listed (eV)
CC(=O)NCN(C)[C@H](C/N=N/c1ncon1)C(C)(C)c1nnns1	0.000
CC(=O)NCN(C)[C@H](C/N=N\c1ncon1)C(C)(C)c1nnns1	0.265

### C9H19NOSi (±0.02 eV)

isomer	ΔH relative to the lowest isomer listed (eV)
C[Si](C)(C)[C@H]1NCC[C@H]2CO[C@H]21	0.000
C[Si](C)(C)[C@H]1N[C@H]2CC[C@H]2CO1	0.018

### C9H11BO4 (±0.01 eV)

isomer	ΔH relative to the lowest isomer listed (eV)
OB(O)/C=C\[C@H](O)Oc1ccccc1	0.000
OB(O)/C=C/[C@H](O)Oc1ccccc1	0.146

### C12H11N5O (±0.012 eV)

isomer	ΔH relative to the lowest isomer listed (eV)
C(=C\[C@H]1COc2ncnnc2C1)/c1ccnnc1	0.000
C(=C/[C@H]1COc2ncnnc2C1)/c1ccnnc1	0.084

### C6H6O2 (±0.008 eV)

isomer	ΔH relative to the lowest isomer listed (eV)
O=C/C=C/C=C/C=O	0.000
O=C/C=C\C=C\C=O	0.122
O=C/C=C\C=C/C=O	0.251

### C6H12O3Si (±0.009 eV)

isomer	ΔH relative to the lowest isomer listed (eV)
O=C(/C=C/CCO)OC[SiH3]	0.000
O=C(/C=C\CCO)OC[SiH3]	0.017